# Conformers (calculated, isolated molecules, atoms numbered as in the SMILES, hydrogens last, machine-learned potential, ±0.1 kcal/mol)

## O=C(O)[C@@H]1CO[C@H](OP(=O)(O)O)C1

conformer: shape | energy above the lowest (kcal/mol)
1: O1-C2-O3-H14 -1°; O1-C2-C4-C5 108°; O6-C7-O8-P9 166°; C7-O8-P9-O10 -33°; O8-P9-O11-H19 97°; hydrogen bond O12-H···O1 1.78 Å | 0.00
2: O1-C2-O3-H14 -1°; O1-C2-C4-C5 103°; O6-C7-O8-P9 174°; C7-O8-P9-O10 -4°; O8-P9-O11-H19 -71°; hydrogen bond O12-H···O1 1.82 Å | 0.72
3: O1-C2-O3-H14 3°; O1-C2-C4-C5 -1°; O6-C7-O8-P9 40°; C7-O8-P9-O10 151°; O8-P9-O11-H19 -65°; hydrogen bond O11-H···O6 2.22 Å; hydrogen bond O12-H···O1 1.86 Å | 1.28
4: O1-C2-O3-H14 -2°; O1-C2-C4-C5 123°; O6-C7-O8-P9 167°; C7-O8-P9-O10 -165°; O8-P9-O11-H19 45°; hydrogen bond O11-H···O1 1.83 Å | 1.83
5: O1-C2-O3-H14 1°; O1-C2-C4-C5 -10°; O6-C7-O8-P9 67°; C7-O8-P9-O10 58°; O8-P9-O11-H19 68°; hydrogen bond O12-H···O6 2.02 Å | 2.84

## O=C(O)[C@@H]1CO[C@@H](O[N+](=O)[O-])C1

1: O1-C2-O3-H13 -1°; O1-C2-C4-C5 114°; O6-C7-O8-N9 -72°; C7-O8-N9-O10 -12° | 0.00
2: O1-C2-O3-H13 0°; O1-C2-C4-C5 104°; O6-C7-O8-N9 -72°; C7-O8-N9-O10 169° | 0.21
3: O1-C2-O3-H13 0°; O1-C2-C4-C5 13°; O6-C7-O8-N9 -72°; C7-O8-N9-O10 167° | 0.48
4: O1-C2-O3-H13 0°; O1-C2-C4-C5 103°; O6-C7-O8-N9 -164°; C7-O8-N9-O10 0° | 2.00
5: O1-C2-O3-H13 1°; O1-C2-C4-C5 21°; O6-C7-O8-N9 -165°; C7-O8-N9-O10 -179° | 2.03